Geometry, calculated (gas phase, Å, at the energy minimum)

COCOCCCO, C5H12O3

Rotational constants (GHz): 4.400, 0.948, 0.897

20
COCOCCCO C5H12O3
H -2.9398 0.1557 2.2047
C -1.8962 -0.1710 0.3519
C -0.6063 -0.7520 -0.1834
H 1.8459 -1.4612 0.1450
O -1.0994 0.9497 2.3769
H -2.0575 0.8219 -0.0710
H -2.7141 -0.8113 0.0135
H -0.6204 -0.8081 -1.2732
C -1.9306 -0.0768 1.8693
O 1.9097 -0.4075 -1.5397
H 2.4639 0.2187 0.3365
H -0.2610 0.8737 1.9114
C 1.7296 -0.4197 -0.1605
H -0.4502 -1.7645 0.2075
H -1.6553 -1.0476 2.3000
H 0.9755 1.4021 -1.9572
O 0.4795 0.0738 0.2393
H 2.7068 1.5052 -1.5743
H 2.1803 0.8130 -3.1253
C 1.9395 0.9060 -2.0715

COCOCCO, C4H10O3

Rotational constants (GHz): 3.674, 2.077, 1.610

17
COCOCCO C4H10O3
C 1.1157 0.2698 0.8139
H -1.8701 -0.3950 -0.7079
O -0.1897 0.1333 1.2742
H -0.7309 2.0462 0.7027
H 0.1179 0.4859 -1.5308
C -1.1423 1.0320 0.7099
H 1.7544 -0.1671 1.5835
H 0.2898 -2.0981 0.0643
H -1.9926 1.0016 1.3899
H 1.4248 -2.1935 -1.3022
O -0.6853 0.9954 -1.7017
O 1.3514 -0.3776 -0.4138
H 1.3661 1.3177 0.6425
C -1.6073 0.6682 -0.6858
H 2.0423 -2.1670 0.3648
H -2.5114 1.2398 -0.8970
C 1.2671 -1.7918 -0.3067

COCOCCl, C3H7ClO2

Rotational constants (GHz): 8.236, 1.300, 1.269

13
COCOCCl C3H7ClO2
O 0.9378 0.6113 0.4019
H 1.2069 -0.3472 -1.3260
H -1.0973 1.0922 -0.9782
H -0.4352 0.1813 1.9053
H -2.3736 -0.1589 -1.1876
Cl -0.9188 -0.0300 -3.0295
H 1.1787 -1.4119 0.1236
C 0.7466 -0.5339 -0.3576
C -1.3194 0.0701 -1.2723
H 1.2250 -0.3857 2.1934
O -0.6219 -0.8569 -0.5248
C 0.6200 0.4201 1.7711
H 0.8511 1.3495 2.2808